Calculated bond strengths (gas phase, 298.15 K, machine-learned potential, ±1.8 kJ/mol)

CN(C)CC(N)=S:

bond: radicals formed | bond dissociation enthalpy (kJ/mol)
C-N: methyl radical, [CH3] + C[N]CC(N)=S | 327
C-N: C[N]C + [CH2]C(N)=S | 305
C-C: [CH2]N(C)C + N[C]=S | 334
C-N: CN(C)C[C]=S + amino radical, [NH2] | 424
C-H: [CH2]N(C)CC(N)=S + hydrogen atom, [H] | 389
C-H: CN(C)[CH]C(N)=S + hydrogen atom, [H] | 350
N-H: CN(C)CC([NH])=S + hydrogen atom, [H] | 401

N#CCC(N)=S:

C-C: [C]#N + [CH2]C(N)=S | 459
C-C: [CH2]C#N + N[C]=S | 322
C-N: N#CC[C]=S + amino radical, [NH2] | 427
C-H: N#C[CH]C(N)=S + hydrogen atom, [H] | 358
N-H: N#CCC([NH])=S + hydrogen atom, [H] | 408

N#Cc1ccc(CC(N)=S)cc1:

C-C: [C]#N + NC(=S)Cc1cc[c]cc1 | 557
C-C: N#Cc1cc[c]cc1 + [CH2]C(N)=S | 391
C-C: [CH2]c1ccc(C#N)cc1 + N[C]=S | 300
C-N: N#Cc1ccc(C[C]=S)cc1 + amino radical, [NH2] | 417
C-H: N#Cc1[c]cc(CC(N)=S)cc1 + hydrogen atom, [H] | 479
C-H: N#Cc1c[c]c(CC(N)=S)cc1 + hydrogen atom, [H] | 474
C-H: N#Cc1ccc([CH]C(N)=S)cc1 + hydrogen atom, [H] | 352
N-H: N#Cc1ccc(CC([NH])=S)cc1 + hydrogen atom, [H] | 399

NC(=S)CC1CC1:

C-N: amino radical, [NH2] + S=[C]CC1CC1 | 415
C-C: N[C]=S + [CH2]C1CC1 | 346
C-C: [CH2]C(N)=S + [CH]1CC1 | 375
N-H: [NH]C(=S)CC1CC1 + hydrogen atom, [H] | 399
C-H: NC(=S)[CH]C1CC1 + hydrogen atom, [H] | 364
C-H: NC(=S)C[C]1CC1 + hydrogen atom, [H] | 445
C-H: NC(=S)CC1[CH]C1 + hydrogen atom, [H] | 455